Computed bonds broken and formed (gas phase, 298.15 K, bond dissociation enthalpies in kcal/mol, ±0.5 kcal/mol)

CC(C)CCCCCN + C (methane) → CCCN + CCCC(C)C
Broken: C-C in CC(C)CCCCCN 89.0, C-H in C (methane) 104.7
Formed: C-C in CCCN 89.7, C-H in CCCC(C)C 101.3
ΔH = 193.7 - 191.0 = 2.7 kcal/mol